Effects of one substituent (calculated, gas phase, 298.15 K, machine-learned potential, ±0.6 kcal/mol):

Bond dissociation enthalpy

| substituent | molecule | product | bond dissociation enthalpy (kcal/mol) |
| --- | --- | --- | --- |
| carbamoyl | NC(=O)C(Cl)NC(=O)c1ccccc1 | NC(=O)[CH]Cl + [NH]C(=O)c1ccccc1 | 89.1 |
| acetamido | CC(=O)NC(Cl)NC(=O)c1ccccc1 | CC(=O)N[CH]Cl + [NH]C(=O)c1ccccc1 | 91.9 |
| aminomethyl | NCC(Cl)NC(=O)c1ccccc1 | NC[CH]Cl + [NH]C(=O)c1ccccc1 | 96.7 |
| formyl | O=CC(Cl)NC(=O)c1ccccc1 | O=C[CH]Cl + [NH]C(=O)c1ccccc1 | 85.4 |
| ethynyl | C#CC(Cl)NC(=O)c1ccccc1 | C#C[CH]Cl + [NH]C(=O)c1ccccc1 | 81.2 |
| methylthio | CSC(Cl)NC(=O)c1ccccc1 | CS[CH]Cl + [NH]C(=O)c1ccccc1 | 87.0 |
| carboxy | O=C(NC(Cl)C(=O)O)c1ccccc1 | [NH]C(=O)c1ccccc1 + O=C(O)[CH]Cl | 87.5 |
| chloro | O=C(NC(Cl)Cl)c1ccccc1 | [NH]C(=O)c1ccccc1 + Cl[CH]Cl | 90.8 |
| acetyl | CC(=O)C(Cl)NC(=O)c1ccccc1 | CC(=O)[CH]Cl + [NH]C(=O)c1ccccc1 | 86.9 |
| cyclopropyl | O=C(NC(Cl)C1CC1)c1ccccc1 | [NH]C(=O)c1ccccc1 + Cl[CH]C1CC1 | 91.3 |
| hydroxymethyl | O=C(NC(Cl)CO)c1ccccc1 | [NH]C(=O)c1ccccc1 + OC[CH]Cl | 96.8 |
| trifluoromethyl | O=C(NC(Cl)C(F)(F)F)c1ccccc1 | [NH]C(=O)c1ccccc1 + FC(F)(F)[CH]Cl | 93.1 |

| substituent | molecule | product | bond dissociation enthalpy (kcal/mol) |
| --- | --- | --- | --- |
| 2-thienyl | Nc1ccc(C(N)(O)Cc2cccs2)cc1 | Nc1ccc(C(N)([O])Cc2cccs2)cc1 + [H] | 105.6 |
| aminomethyl | NCCC(N)(O)c1ccc(N)cc1 | NCCC(N)([O])c1ccc(N)cc1 + [H] | 108.9 |
| formyl | Nc1ccc(C(N)(O)CC=O)cc1 | Nc1ccc(C(N)([O])CC=O)cc1 + [H] | 107.6 |
| H | CC(N)(O)c1ccc(N)cc1 | CC(N)([O])c1ccc(N)cc1 + [H] | 105.5 |
| fluoro | Nc1ccc(C(N)(O)CF)cc1 | Nc1ccc(C(N)([O])CF)cc1 + [H] | 107.2 |
| hydroxy | Nc1ccc(C(N)(O)CO)cc1 | Nc1ccc(C(N)([O])CO)cc1 + [H] | 104.8 |

Proton affinity

| substituent | molecule | product | proton affinity (kcal/mol) |
| --- | --- | --- | --- |
| mercapto | Sc1ccc2nc(-c3ccccc3)[nH]c2c1 | Sc1ccc2[nH+]c(-c3ccccc3)[nH]c2c1 | 232.7 |
| bromo | Brc1ccc2nc(-c3ccccc3)[nH]c2c1 | Brc1ccc2[nH+]c(-c3ccccc3)[nH]c2c1 | 230.1 |
| methoxy | COc1ccc2nc(-c3ccccc3)[nH]c2c1 | COc1ccc2[nH+]c(-c3ccccc3)[nH]c2c1 | 235.9 |
| ethynyl | C#Cc1ccc2nc(-c3ccccc3)[nH]c2c1 | C#Cc1ccc2[nH+]c(-c3ccccc3)[nH]c2c1 | 231.7 |
| hydroxymethyl | OCc1ccc2nc(-c3ccccc3)[nH]c2c1 | OCc1ccc2[nH+]c(-c3ccccc3)[nH]c2c1 | 235.9 |
| formyl | O=Cc1ccc2nc(-c3ccccc3)[nH]c2c1 | O=Cc1ccc2[nH+]c(-c3ccccc3)[nH]c2c1 | 228.2 |
| carboxy | O=C(O)c1ccc2nc(-c3ccccc3)[nH]c2c1 | O=C(O)c1ccc2[nH+]c(-c3ccccc3)[nH]c2c1 | 229.6 |
| hydroxy | Oc1ccc2nc(-c3ccccc3)[nH]c2c1 | Oc1ccc2[nH+]c(-c3ccccc3)[nH]c2c1 | 234.3 |
| H | c1ccc(-c2nc3ccccc3[nH]2)cc1 | c1ccc(-c2[nH]c3ccccc3[nH+]2)cc1 | 233.7 |
| methyl | Cc1ccc2nc(-c3ccccc3)[nH]c2c1 | Cc1ccc2[nH+]c(-c3ccccc3)[nH]c2c1 | 235.4 |
| acetyl | CC(=O)c1ccc2nc(-c3ccccc3)[nH]c2c1 | CC(=O)c1ccc2[nH+]c(-c3ccccc3)[nH]c2c1 | 230.4 |
| isopropyl | CC(C)c1ccc2nc(-c3ccccc3)[nH]c2c1 | CC(C)c1ccc2[nH+]c(-c3ccccc3)[nH]c2c1 | 236.0 |